Calculated vibrations (gas phase, harmonic)

CO[C@H]1CCC[C@H](S(C)(=O)=O)N1, C7H15NO3S:

Harmonic vibrations (cm^-1): 58, 74, 102, 142, 157, 186, 214, 234, 259, 282, 316, 327, 391, 413, 445, 460, 528, 531, 570, 685, 726, 823, 824, 859, 886, 914, 934, 962, 974, 983, 1053, 1074, 1098, 1115, 1128, 1159, 1171, 1185, 1198, 1222, 1242, 1294, 1298, 1340, 1349, 1362, 1367, 1375, 1389, 1394, 1410, 1458, 1470, 1479, 1480, 1491, 1502, 1504, 1508, 1524, 2981, 2997, 3021, 3045, 3055, 3058, 3058, 3065, 3101, 3113, 3117, 3144, 3171, 3183, 3524
Zero-point energy: 145.1 kcal/mol
Entropy at 298.15 K (vibrations below 60 cm^-1 counted as 60): 459.8 J/(mol K)
Rotational constants (GHz): 1.348, 0.599, 0.498

CO[C@H]1CCC[C@H]([N+](=O)[O-])N1, C6H12N2O3:

Harmonic vibrations (cm^-1): 36, 73, 105, 140, 216, 231, 245, 315, 334, 384, 453, 478, 506, 566, 630, 687, 785, 820, 839, 881, 893, 939, 950, 972, 1059, 1078, 1107, 1126, 1134, 1178, 1186, 1202, 1225, 1253, 1296, 1328, 1355, 1368, 1371, 1391, 1396, 1410, 1427, 1478, 1480, 1490, 1501, 1505, 1506, 1522, 1612, 2996, 2998, 3028, 3054, 3055, 3062, 3066, 3103, 3118, 3132, 3144, 3552
Zero-point energy: 122.6 kcal/mol
Entropy at 298.15 K (vibrations below 60 cm^-1 counted as 60): 421.1 J/(mol K)
Rotational constants (GHz): 1.684, 0.877, 0.651

CS(=O)(=O)[C@H]1CCC[C@H](C(=O)O)N1, C7H13NO4S:

Harmonic vibrations (cm^-1): 36, 50, 72, 129, 177, 184, 196, 218, 258, 270, 316, 332, 397, 426, 450, 481, 496, 532, 573, 611, 642, 711, 722, 768, 781, 840, 866, 907, 951, 954, 965, 976, 1048, 1086, 1106, 1110, 1165, 1176, 1186, 1219, 1240, 1294, 1310, 1319, 1344, 1347, 1356, 1368, 1381, 1394, 1400, 1423, 1461, 1462, 1480, 1490, 1504, 1511, 1820, 2971, 3042, 3044, 3055, 3059, 3063, 3090, 3111, 3122, 3166, 3177, 3544, 3771
Zero-point energy: 133.7 kcal/mol
Entropy at 298.15 K (vibrations below 60 cm^-1 counted as 60): 471.3 J/(mol K)
Rotational constants (GHz): 1.261, 0.494, 0.423

CS(=O)(=O)[C@H]1CCC[C@@H](C=O)N1, C7H13NO3S:

Harmonic vibrations (cm^-1): 52, 90, 107, 122, 175, 188, 211, 239, 278, 297, 320, 372, 407, 438, 466, 480, 536, 546, 682, 725, 797, 828, 851, 879, 899, 947, 968, 975, 981, 990, 1071, 1085, 1129, 1155, 1169, 1176, 1193, 1235, 1292, 1302, 1316, 1332, 1348, 1368, 1374, 1383, 1388, 1396, 1420, 1458, 1469, 1478, 1490, 1492, 1502, 1786, 2886, 2929, 2945, 3031, 3039, 3051, 3065, 3091, 3097, 3119, 3171, 3183, 3516
Zero-point energy: 129.8 kcal/mol
Entropy at 298.15 K (vibrations below 60 cm^-1 counted as 60): 453.1 J/(mol K)
Rotational constants (GHz): 1.319, 0.582, 0.458

CS(=O)(=O)[C@H]1CCC[C@@H](Cl)N1, C6H12ClNO2S:

Harmonic vibrations (cm^-1): 56, 112, 119, 174, 202, 222, 244, 276, 326, 348, 382, 404, 455, 482, 498, 536, 596, 633, 671, 741, 800, 850, 889, 913, 934, 977, 980, 1036, 1069, 1087, 1137, 1151, 1174, 1190, 1235, 1294, 1306, 1336, 1341, 1356, 1366, 1375, 1392, 1397, 1422, 1458, 1469, 1481, 1498, 1506, 1541, 3038, 3042, 3052, 3061, 3063, 3100, 3109, 3125, 3141, 3163, 3194, 3564
Zero-point energy: 118.8 kcal/mol
Entropy at 298.15 K (vibrations below 60 cm^-1 counted as 60): 432.8 J/(mol K)
Rotational constants (GHz): 1.295, 0.706, 0.595